Proton affinities (computed, gas phase, 298.15 K, machine-learned potential, ±0.03 eV)

NC1CCC(Br)CN1:

ion formed: atom; proton affinity (eV)
NC1CCC(Br)C[NH2+]1: N; 9.891
[NH3+]C1CCC(Br)CN1: N; 9.445

NC1CCC(Cl)(COc2ccnc3nnncc23)CN1:

NC1CCC(Cl)(COc2ccnc3nn[nH+]cc23)CN1: N; 9.708
NC1CCC(Cl)(COc2cc[nH+]c3nnncc23)CN1: N; 9.626
NC1CCC(Cl)(COc2ccnc3n[nH+]ncc23)CN1: N; 9.621
NC1CCC(Cl)(COc2ccnc3nnncc23)C[NH2+]1: N; 9.583
NC1CCC(Cl)(COc2ccnc3[nH+]nncc23)CN1: N; 9.581
[NH3+]C1CCC(Cl)(COc2ccnc3nnncc23)CN1: N; 9.263